Calculated heats of reaction (gas phase, 298.15 K, ±0.02 eV):

| reaction | ΔH (eV) |
| --- | --- |
| O=[N+]([O-])CC=NCCO + methane (C) ⇌ CC=NCCO + nitromethane (C[N+](=O)[O-]) | 0.012 |
| O=[N+]([O-])CC=NCCO + hydrogen ([H][H]) ⇌ O=[N+]([O-])CCNCCO | -1.045 |
| O=[N+]([O-])CC=NCCO ⇌ O=CCN=CC[N+](=O)[O-] + hydrogen ([H][H]) | 0.887 |
| O=[N+]([O-])CC=NCCO + chlorine (ClCl) ⇌ O=[N+]([O-])CC=NCC(O)Cl + hydrogen chloride (Cl) | -1.486 |
| O=[N+]([O-])CC=NCCO + chlorine (ClCl) ⇌ O=[N+]([O-])CC=NC(Cl)CO + hydrogen chloride (Cl) | -1.373 |
| O=[N+]([O-])CC=NCCO ⇌ C=CN=CC[N+](=O)[O-] + water (O) | 0.281 |
| O=[N+]([O-])CC=NCCO + methane (C) ⇌ C=NCCO + CC[N+](=O)[O-] | 0.186 |
| O=[N+]([O-])CC=NCCO + 3 hydrogen ([H][H]) ⇌ NCC=NCCO + 2 water (O) | -4.617 |
| O=C1CCC1Br + hydrogen chloride (Cl) ⇌ O=C1CCC1Cl + hydrogen bromide (Br) | 0.072 |
| O=C1CCC1Br + hydrogen ([H][H]) ⇌ OC1CCC1Br | -0.773 |
| O=C1CCC1Br + methylamine (CN) ⇌ CN=C1CCC1Br + water (O) | -0.103 |
| O=C1CCC1Br + chlorine (ClCl) ⇌ O=C1CC(Cl)C1Br + hydrogen chloride (Cl) | -1.247 |
| O=C1CCC1Br + methanol (CO) ⇌ COC1(O)CCC1Br | -0.594 |
| O=C1CCC1Br + ammonia (N) ⇌ NC1CCC1=O + hydrogen bromide (Br) | 0.058 |
| O=C1CCC1Br + chlorine (ClCl) ⇌ O=C1CCC1(Cl)Br + hydrogen chloride (Cl) | -1.174 |
| O=C1CCC1Br + water (O) ⇌ OC1(O)CCC1Br | -0.403 |
| BrC=CCBr + ammonia (N) ⇌ NCC=CBr + hydrogen bromide (Br) | 0.216 |
| BrC=CCBr + hydrogen bromide (Br) ⇌ BrCC(Br)CBr | -0.792 |
| BrC=CCBr + 1,3-butadiene (C=CC=C) ⇌ BrCC1CC=CCC1Br | -1.921 |
| BrC=CCBr + hydrogen chloride (Cl) ⇌ ClC=CCBr + hydrogen bromide (Br) | 0.050 |
| BrC=CCBr + hydrogen ([H][H]) ⇌ BrCCCBr | -1.388 |
| BrC=CCBr + chlorine (ClCl) ⇌ ClC(Br)C=CBr + hydrogen chloride (Cl) | -1.091 |
| BrC=CCBr + hydrogen chloride (Cl) ⇌ ClCC=CBr + hydrogen bromide (Br) | 0.121 |
| BrC=CCBr + hydrogen bromide (Br) ⇌ BrCCC(Br)Br | -0.679 |
| CS(=O)(=O)CCCCF + chlorine (ClCl) ⇌ CS(=O)(=O)CCC(Cl)CF + hydrogen chloride (Cl) | -1.280 |
| CS(=O)(=O)CCCCF + chlorine (ClCl) ⇌ O=S(=O)(CCl)CCCCF + hydrogen chloride (Cl) | -0.991 |
| CS(=O)(=O)CCCCF + methane (C) ⇌ CCCS(C)(=O)=O + CCF | 0.115 |
| CS(=O)(=O)CCCCF + methane (C) ⇌ CCCCF + dimethyl sulfone (CS(C)(=O)=O) | 0.153 |